Distorted molecules, computed positions (bohr) and forces (hartree/bohr, ±0.00018). Atoms in the order of the SMILES, hydrogens last

**OC[C@H](O)c1ccc(F)cc1**

Energy above the relaxed shape: 0.0254 hartree

{"atoms": ["O", "C", "C", "O", "C", "C", "C", "C", "F", "C", "C", "H", "H", "H", "H", "H", "H", "H", "H", "H"],
 "positions": [[-1.053, -5.478, -3.819], [-1.293, -3.671, -1.913], [0.844, -1.641, -2.046], [3.012, -3.03, -1.431], [0.35, 0.5, -0.235], [0.802, 0.103, 2.376], [0.343, 2.016, 4.17], [-0.702, 4.302, 3.256], [-1.217, 6.016, 4.892], [-1.165, 4.677, 0.774], [-0.615, 2.704, -0.942], [0.643, -6.12, -3.395], [-3.13, -2.608, -2.415], [-1.54, -4.312, 0.037], [0.905, -0.917, -3.895], [4.421, -1.992, -1.62], [1.646, -1.654, 3.075], [0.701, 1.826, 6.121], [-1.936, 6.524, 0.13], [-1.022, 3.074, -3.085]],
 "forces": [[0.0355, -0.0149, 0.0208], [-0.045, 0.0627, -0.0186], [-0.0269, -0.0214, 0.0309], [-0.0088, -0.0204, 0.0026], [0.0192, -0.0511, 0.0338], [0.0069, 0.0092, 0.0217], [-0.0093, -0.0018, -0.048], [0.0201, -0.0526, -0.0028], [-0.0112, 0.0417, 0.0342], [-0.0088, 0.0134, -0.0326], [-0.0302, 0.0632, -0.0604], [-0.0164, -0.0039, -0.0163], [0.0254, -0.0146, 0.0113], [0.0066, -0.0089, -0.0027], [0.0024, 0.0079, -0.0287], [0.0268, 0.0165, -0.003], [-0.005, 0.0059, -0.0079], [0.0037, -0.0046, 0.017], [0.0066, -0.0188, 0.0052], [0.0083, -0.0074, 0.0434]]}

**N=C(CBr)OCC(F)(F)F**

Energy above the relaxed shape: 0.0309 hartree

{"atoms": ["N", "C", "C", "Br", "O", "C", "C", "F", "F", "F", "H", "H", "H", "H", "H"],
 "positions": [[3.025, -1.855, -1.024], [1.968, 0.245, -0.754], [3.237, 2.863, -0.789], [6.592, 2.955, -2.203], [-0.446, 0.618, 0.331], [-1.782, -1.731, 0.536], [-4.356, -1.014, 1.401], [-4.29, 0.266, 3.527], [-5.571, -3.306, 1.679], [-5.618, 0.412, -0.271], [4.638, -1.728, -1.588], [3.334, 3.699, 1.026], [2.076, 4.153, -2.168], [-0.801, -2.918, 1.917], [-1.927, -2.825, -1.273]],
 "forces": [[-0.1365, -0.0162, 0.0354], [0.0031, 0.0345, 0.0414], [-0.0367, 0.0128, -0.06], [0.001, -0.0059, 0.0019], [0.0334, -0.0246, -0.035], [0.0166, 0.0007, -0.0129], [-0.0055, -0.0228, -0.0119], [-0.0082, -0.0041, 0.0123], [-0.0026, 0.0295, 0.0051], [0.0014, -0.0117, 0.0048], [0.1204, 0.0108, -0.0429], [-0.0023, 0.0045, 0.0167], [0.0202, -0.0232, 0.0321], [-0.0079, 0.0006, -0.001], [0.0035, 0.0152, 0.0142]]}

**CC(=O)N/C(O)=C/C(=O)C[N+](=O)[O-]**

Energy above the relaxed shape: 0.0209 hartree

{"atoms": ["C", "C", "O", "N", "C", "O", "C", "C", "O", "C", "N", "O", "O", "H", "H", "H", "H", "H", "H", "H", "H"],
 "positions": [[2.371, -6.915, -2.6], [1.012, -4.643, -1.382], [-0.791, -4.784, -0.15], [2.261, -2.422, -1.9], [1.533, 0.029, -1.12], [3.118, 1.683, -1.943], [-0.478, 0.541, 0.455], [-0.943, 3.12, 1.077], [0.46, 4.931, 0.331], [-3.205, 3.731, 2.698], [-3.341, 6.358, 3.224], [-4.516, 7.704, 1.801], [-2.161, 7.223, 5.12], [2.589, -6.67, -4.705], [4.242, -7.024, -1.84], [1.303, -8.59, -2.237], [3.763, -2.461, -2.914], [2.467, 3.31, -1.194], [-1.679, -0.824, 1.114], [-2.941, 2.742, 4.473], [-4.874, 3.007, 1.827]],
 "forces": [[-0.0084, 0.0222, -0.0233], [0.0751, -0.0162, -0.0555], [-0.0733, -0.0067, 0.0487], [-0.0469, 0.0375, 0.0322], [-0.0015, -0.0497, 0.0089], [0.0046, 0.0198, -0.0028], [0.0202, 0.0378, -0.0155], [0.0329, 0.0313, -0.0212], [-0.02, -0.0308, 0.0107], [0.0174, -0.038, 0.01], [0.0202, 0.0569, 0.0422], [-0.0101, 0.0005, -0.0135], [-0.0176, -0.028, -0.0301], [-0.0049, -0.0003, 0.0215], [0.0111, -0.0046, 0.0065], [-0.0039, -0.0094, 0.0035], [0.0395, -0.0011, -0.0276], [0.002, 0.0079, -0.0026], [-0.0224, -0.0333, 0.0112], [-0.0005, 0.0002, 0.004], [-0.0135, 0.004, -0.0072]]}